## Reaction thermochemistry, computed (gas phase, 298.15 K, ±0.6 kcal/mol)

reaction	type	ΔH (kcal/mol)
CC(C)n1cccc1Cl + Cl ⇌ CC(C)n1cccc1 + ClCl	reverse of the chlorination of the aromatic ring	27.4
CC(C)n1ccc([N+](=O)[O-])c1 + O ⇌ CC(C)n1cccc1 + O[N+](=O)[O-]	reverse of the nitration of the aromatic ring with nitric acid	32.2
CC + CCn1cccc1 ⇌ CC(C)n1cccc1 + C	reverse of the exchange of groups with methane	-5.1
CC(CCl)n1cccc1 + Cl ⇌ CC(C)n1cccc1 + ClCl	reverse of the chlorination of a saturated carbon	27.8
CN(C)n1ccc(Cl)c1 + Cl ⇌ CN(C)n1cccc1 + ClCl	reverse of the chlorination of the aromatic ring	27.6
CN(CCl)n1cccc1 + Cl ⇌ CN(C)n1cccc1 + ClCl	reverse of the chlorination of a saturated carbon	31.9
CN(C)n1cccc1Cl + Cl ⇌ CN(C)n1cccc1 + ClCl	reverse of the chlorination of the aromatic ring	26.2
CN(C)n1ccc([N+](=O)[O-])c1 + O ⇌ CN(C)n1cccc1 + O[N+](=O)[O-]	reverse of the nitration of the aromatic ring with nitric acid	31.8
CP(C)n1ccc([N+](=O)[O-])c1 + O ⇌ CP(C)n1cccc1 + O[N+](=O)[O-]	reverse of the nitration of the aromatic ring with nitric acid	31.2
CP(C)n1cccc1Cl + Cl ⇌ CP(C)n1cccc1 + ClCl	reverse of the chlorination of the aromatic ring	26.2
CP(CCl)n1cccc1 + Cl ⇌ CP(C)n1cccc1 + ClCl	reverse of the chlorination of a saturated carbon	25.5
CP(C)n1cccc1[N+](=O)[O-] + O ⇌ CP(C)n1cccc1 + O[N+](=O)[O-]	reverse of the nitration of the aromatic ring with nitric acid	27.7
CS(=O)n1cccc1[N+](=O)[O-] + O ⇌ CS(=O)n1cccc1 + O[N+](=O)[O-]	reverse of the nitration of the aromatic ring with nitric acid	29.3
O=S(CCl)n1cccc1 + Cl ⇌ CS(=O)n1cccc1 + ClCl	reverse of the chlorination of a saturated carbon	24.6
CS(=O)n1cccc1Cl + Cl ⇌ CS(=O)n1cccc1 + ClCl	reverse of the chlorination of the aromatic ring	25.8
CS(=O)n1ccc(Cl)c1 + Cl ⇌ CS(=O)n1cccc1 + ClCl	reverse of the chlorination of the aromatic ring	26.9
O=[N+]([O-])c1cccn1CCl + O ⇌ ClCn1cccc1 + O[N+](=O)[O-]	reverse of the nitration of the aromatic ring with nitric acid	27.3
OCn1cccc1 + Cl ⇌ ClCn1cccc1 + O	reverse of the exchange of chlorine for hydroxyl	-2.4
O=[N+]([O-])c1ccn(CCl)c1 + O ⇌ ClCn1cccc1 + O[N+](=O)[O-]	reverse of the nitration of the aromatic ring with nitric acid	29.8
ClC(Cl)n1cccc1 + Cl ⇌ ClCn1cccc1 + ClCl	reverse of the chlorination of a saturated carbon	24.6
Clc1cccn1Cl + Cl ⇌ Cln1cccc1 + ClCl	reverse of the chlorination of the aromatic ring	25.5
Clc1ccn(Cl)c1 + Cl ⇌ Cln1cccc1 + ClCl	reverse of the chlorination of the aromatic ring	26.4
O=[N+]([O-])c1cccn1Cl + O ⇌ Cln1cccc1 + O[N+](=O)[O-]	reverse of the nitration of the aromatic ring with nitric acid	23.7
O=[N+]([O-])c1ccn(Cl)c1 + O ⇌ Cln1cccc1 + O[N+](=O)[O-]	reverse of the nitration of the aromatic ring with nitric acid	29.4